## Reaction enthalpies from bond strengths, calculated (isolated molecules, 298.15 K, bond dissociation enthalpies in kJ/mol, ±3 kJ/mol)

CN(C)COC(=O)c1cccc([N+](=O)[O-])c1 + hydrogen, [H][H] -> O=Cc1cccc([N+](=O)[O-])c1 + CN(C)CO
Broken: C-O in CN(C)COC(=O)c1cccc([N+](=O)[O-])c1 426.3, H-H in hydrogen, [H][H] 435.4
Formed: C-H in O=Cc1cccc([N+](=O)[O-])c1 383.4, O-H in CN(C)CO 438.5
ΔH = 861.7 - 821.9 = 39.8 kJ/mol